Geometry, computed (isolated molecules, Å, at the energy minimum):

**O=C(Oc1cccc(/N=N/[C@H]2CCCNCC2)n1)N1CCCSC1, C16H23N5O2S**

47
O=C(Oc1cccc(/N=N/[C@H]2CCCNCC2)n1)N1CCCSC1 C16H23N5O2S
S 1.7662 3.9767 -6.0181
H -1.4379 -3.9263 6.0618
C 1.8794 0.3283 1.1563
N -2.6942 -2.3724 5.5337
C 1.8699 2.1665 -5.9491
H -1.8024 3.3964 -5.0872
C 1.2693 0.9219 -1.4127
C -2.9761 -2.6463 4.1327
H -0.4364 3.7515 -4.0270
H -4.0289 -2.4165 3.9655
H -0.3587 3.6615 -7.0862
C -0.0199 -3.1045 3.9067
H -1.3290 -2.4945 7.0645
H 2.8074 2.4257 -1.3419
C 2.2792 1.6587 -0.8021
C -0.3514 1.8278 -4.9808
C -0.0407 4.0602 -6.1203
H -2.8636 -3.7208 3.9673
C -0.7188 3.3073 -4.9826
H 2.9128 1.9041 -5.8104
O 2.9242 1.4146 -3.5318
C -0.1499 -2.4152 5.2629
H -2.7862 -1.3786 5.6997
H -0.2930 5.1186 -6.0965
N 0.5911 -0.0469 -0.8340
H 1.5009 1.7526 -6.8872
N 0.0210 -1.3657 2.2149
C 2.5858 1.3341 0.5108
C -1.4077 -2.8327 6.0306
H -0.1152 -1.3290 5.1462
H -0.9294 -3.2049 1.9574
H -1.9754 -0.8514 3.5232
N 0.1000 -1.3940 0.9745
H -0.8464 1.2994 -4.1749
H 1.0291 -3.1542 3.6081
H -0.3528 -4.1404 4.0075
H 0.7117 -2.6894 5.8763
C 0.8856 -0.3202 0.4349
H 3.3715 1.8677 1.0261
C -2.1430 -1.8537 3.1194
H -2.7060 -1.7210 2.1933
H 2.0745 0.0478 2.1789
N 1.0876 1.6242 -4.8663
H -0.6611 1.3731 -5.9253
O 0.8201 1.2015 -2.6869
C -0.7906 -2.4671 2.7511
C 1.7275 1.4254 -3.6829

Rotational constants (GHz): 0.685, 0.064, 0.061

**C[C@H]1CCCC[C@@H]2C[C@H](C)[C@]2(C(F)(F)F)C1, C13H21F3**

37
C[C@H]1CCCC[C@@H]2C[C@H](C)[C@]2(C(F)(F)F)C1 C13H21F3
H -0.8127 1.1845 -3.1114
H -2.1039 0.0229 -0.1923
H 2.0522 -2.0422 -2.3788
H 1.2984 2.4791 1.9551
F -2.1686 -2.6207 -0.2130
H -1.9440 2.5290 0.0463
C -0.8906 2.2557 0.1686
C -0.5543 1.2669 -0.9548
H 1.7195 -2.9050 1.0687
C -1.1384 -0.1247 -0.6835
C 0.7204 -2.0219 -0.7034
H 1.7916 0.8006 0.2803
H 2.4373 0.2656 1.7988
H -1.2794 0.8611 1.7635
H -2.2127 1.8068 -2.2344
H 0.5250 -1.2348 -2.7217
C -1.3320 -2.1225 0.7107
C 1.6726 -1.9741 0.5110
C 0.7934 -0.8899 1.1835
C 1.2884 -1.3873 -1.9591
F -0.7693 -3.1786 1.3185
H -0.7875 2.8227 -2.4512
C 1.4984 0.4558 1.2706
H 0.7405 1.2709 3.0919
H 1.7588 -0.4270 -1.7515
H 0.3481 -3.0168 -0.9485
H -1.1337 2.5197 2.2687
H -1.3734 -0.5951 -1.6407
H 0.5243 1.2027 -1.0739
C -0.6996 1.7719 1.6015
C -1.1213 1.8012 -2.2670
C 0.7428 1.5407 2.0325
H 0.4537 -1.1575 2.1861
H -0.3177 3.1754 0.0150
F -2.0933 -1.5192 1.6392
C -0.3192 -1.1707 0.0969
H 2.6859 -1.6453 0.2779

Rotational constants (GHz): 0.661, 0.448, 0.439

**C[Si](C)(C)n1ncnc1/N=N/c1ncno1, C7H11N7OSi**

27
C[Si](C)(C)n1ncnc1/N=N/c1ncno1 C7H11N7OSi
N 0.0038 1.1087 -0.8849
H -1.9184 -0.5546 0.3614
N 0.9374 0.5859 1.1885
H 1.9935 -2.0562 -0.1247
C -0.9104 1.5097 -2.8331
N 1.4430 2.6166 0.4399
N 1.7265 1.1420 2.1361
N -0.0987 1.9737 -1.7887
C 0.9038 -2.0653 -0.0906
C 1.9967 2.3478 1.6394
H 2.6161 3.0468 2.1739
C -1.5790 -0.9383 1.3232
H 0.5604 -1.0849 3.7955
H -2.7611 -0.1148 -4.7108
Si 0.2666 -1.0901 1.3494
C -2.1326 0.6051 -4.2166
N -1.8798 1.7638 -4.7637
H 0.5865 -2.7248 3.1330
N -1.5475 0.3906 -2.9992
H 0.5199 -1.6621 -1.0274
H -2.0356 -1.9174 1.4783
H 2.0064 -1.6799 2.9870
H -1.9340 -0.2743 2.1116
C 0.9178 -1.6977 2.9692
O -1.0520 2.3812 -3.8300
H 0.5795 -3.1044 -0.0103
C 0.7910 1.4927 0.1939

Rotational constants (GHz): 0.875, 0.284, 0.230

**NC[C@H]1CC[C@]2(O)NCN[C@H]12, C7H15N3O**

26
NC[C@H]1CC[C@]2(O)NCN[C@H]12 C7H15N3O
H 1.1100 -2.9551 0.6995
H 0.4821 -2.6157 -1.6018
C -0.5646 0.2101 -1.5078
C -1.4865 0.7777 -0.4219
C 0.3691 -0.7667 -0.7709
H -1.1116 -0.3059 -2.2936
C -0.6526 0.7755 0.8738
H -1.2996 0.7117 1.7520
O 1.7166 -0.6488 -1.1961
N -0.0685 -2.1437 -0.8952
H -2.3469 0.1185 -0.2948
H -1.8784 1.7670 -0.6639
H 0.0306 0.9921 -1.9753
H -0.4245 2.9002 1.1261
H 0.8496 2.5558 -0.8148
N 1.2509 2.1493 0.0206
H -1.4093 -1.6205 1.2115
C 0.2170 2.0152 1.0614
H 1.9903 0.2376 -0.9209
C 0.2031 -0.4792 0.7535
H 1.1930 -0.3489 1.1942
H 1.9577 2.8018 0.3328
H -0.5288 -3.6334 0.5403
N -0.4032 -1.6834 1.3318
H 0.7352 1.9193 2.0159
C 0.0692 -2.7305 0.4435

Rotational constants (GHz): 1.774, 0.987, 0.890

**NC[C@H]1CC[C@@]2(O)NCN[C@@H]12, C7H15N3O**

26
NC[C@H]1CC[C@@]2(O)NCN[C@@H]12 C7H15N3O
H 2.1063 -1.7815 -0.0750
H 0.8199 -1.4944 1.0862
H -0.4870 0.4876 1.6534
H 1.5829 0.7615 1.8479
H 1.6646 0.3691 -1.1693
N 1.8843 2.4631 0.7098
N -2.0523 -0.9933 0.0633
H -2.9057 0.9062 0.1109
H -0.3170 -2.7772 -0.7212
H -2.2875 -1.0572 -2.2722
C 1.1386 -1.3000 0.0567
C 0.0835 -1.7856 -0.9364
H 0.9173 2.7624 0.7441
H -0.4393 1.3981 -1.0888
H 0.5039 -1.8016 -1.9419
C 1.1830 0.2112 -0.1984
H 2.2497 2.7459 -0.1903
O -1.5711 -0.4268 -2.1603
C -2.2752 0.2864 0.7466
H -1.7128 -1.6706 0.7362
N -0.9739 0.9357 0.8844
C -0.2915 0.5914 -0.3725
C 1.9458 1.0142 0.8485
H -2.7623 0.1474 1.7081
H 2.9939 0.7101 0.8292
C -0.9981 -0.7022 -0.8990

Rotational constants (GHz): 1.747, 0.920, 0.768

**C[C@H](CNC(=O)c1ncnnc1NN)c1cccc2nn[nH]c12, C13H15N9O**

38
C[C@H](CNC(=O)c1ncnnc1NN)c1cccc2nn[nH]c12 C13H15N9O
H 1.7646 -3.1831 0.6828
H -1.6104 3.0032 0.5441
C 1.9124 -2.1258 0.9059
N -2.1215 0.1617 3.2040
N -0.9568 -0.8363 1.0284
C 2.9922 -2.4582 -3.3310
N 0.5096 1.2592 -3.6523
H 2.8958 -3.1578 -1.3003
N -3.1162 1.9109 4.4510
H -1.2223 -1.3280 1.8669
H 2.9556 -1.5560 -5.2878
H -2.0558 5.0089 2.3496
N 1.2305 0.5856 -4.4884
C -1.8872 1.0085 2.2239
H 3.6452 -3.2686 -3.6217
N 0.5617 0.6629 -2.4406
C -0.3110 -1.4915 -0.0915
C 1.7709 -0.4896 -3.8201
C 1.2086 -1.2478 -0.1161
C 2.5527 -2.3954 -1.9857
N -2.4742 4.6210 1.5118
C 1.7197 -1.3941 -1.5256
H 1.5155 -1.9347 1.9030
C 2.6169 -1.5160 -4.2634
H -0.7712 -1.1185 -1.0049
O -0.9318 1.2075 0.0457
H -2.9302 -0.0204 5.1077
N -2.8929 2.7830 3.4777
H -0.5155 -2.5593 -0.0268
C -2.7299 0.6542 4.2900
H 0.0221 1.0274 -1.6630
N -2.0620 3.2882 1.3962
C 1.3416 -0.4469 -2.4942
H 1.3572 -0.2005 0.1658
C -2.2778 2.3709 2.3553
C -1.2140 0.4739 0.9998
H 2.9826 -1.9276 0.9267
H -3.4745 4.6290 1.6767

Rotational constants (GHz): 0.566, 0.131, 0.109